Relaxed molecules, computed positions (Å). Atoms in the order of the SMILES, hydrogens last

atom	x (Å)	y (Å)	z (Å)
C1	0.383	-4.126	0.432
C2	0.686	-2.945	-0.105
C3	1.118	-1.751	0.689
C4	0.125	-0.597	0.588
C5	0.057	0.015	-0.786
O6	0.914	-0.161	-1.628
C7	-1.139	0.892	-1.120
O8	-1.000	1.419	-2.412
C9	-1.326	2.029	-0.111
C10	-0.109	2.891	0.010
C11	0.505	3.161	1.161
H12	0.067	-4.958	-0.179
H13	0.451	-4.289	1.500
H14	0.617	-2.812	-1.179
H15	1.230	-2.032	1.736
H16	2.088	-1.402	0.331
H17	0.412	0.214	1.265
H18	-0.878	-0.912	0.887
H19	-2.023	0.242	-1.075
H20	-0.200	1.012	-2.774
H21	-1.605	1.623	0.863
H22	-2.169	2.621	-0.473
H23	0.275	3.302	-0.915
H24	0.138	2.770	2.102
H25	1.382	3.791	1.195

Bonds of each atom but hydrogen, with their lengths:
C1: C2 1.332, H12 1.080, H13 1.083
C2: C1 1.332, C3 1.498, H14 1.084
C3: C2 1.498, C4 1.526, H15 1.090, H16 1.091
C4: C3 1.526, C5 1.506, H17 1.095, H18 1.093
C5: C4 1.506, O6 1.214, C7 1.520
O6: C5 1.214
C7: C5 1.520, O8 1.402, C9 1.532, H19 1.098
O8: C7 1.402, H20 0.968
C9: C7 1.532, C10 1.496, H21 1.091, H22 1.092
C10: C9 1.496, C11 1.332, H23 1.083
C11: C10 1.332, H24 1.083, H25 1.080

Double bonds: C1=C2, C5=O6, C10=C11

C7 [C@H]: H19, O8, C9 anticlockwise seen from C5

SMILES: C=CCCC(=O)[C@H](O)CC=C

atom	x (Å)	y (Å)	z (Å)
C1	0.875	-2.421	-1.381
S2	-0.518	-1.462	-1.972
O3	0.064	-0.367	-2.810
C4	-1.061	-0.749	-0.397
C5	-0.024	-0.086	0.506
C6	-0.718	0.405	1.775
C7	0.236	0.685	2.904
O8	1.410	0.404	2.887
C9	0.756	1.057	-0.174
C10	-0.172	2.159	-0.646
O11	-0.538	3.048	0.082
O12	-0.611	2.076	-1.904
H13	1.267	-2.949	-2.246
H14	0.528	-3.134	-0.635
H15	1.633	-1.760	-0.972
H16	-1.845	-0.047	-0.694
H17	-1.548	-1.580	0.120
H18	0.711	-0.831	0.812
H19	-1.428	-0.340	2.150
H20	-1.295	1.313	1.589
H21	-0.211	1.163	3.793
H22	1.336	0.669	-1.008
H23	1.433	1.490	0.557
H24	-0.281	1.257	-2.332

Bonds of each atom but hydrogen, with their lengths:
C1: S2 1.791, H13 1.087, H14 1.089, H15 1.086
S2: C1 1.791, O3 1.497, C4 1.812
O3: S2 1.497
C4: S2 1.812, C5 1.527, H16 1.093, H17 1.093
C5: C4 1.527, C6 1.527, C9 1.542, H18 1.090
C6: C5 1.527, C7 1.504, H19 1.095, H20 1.092
C7: C6 1.504, O8 1.207, H21 1.104
O8: C7 1.207
C9: C5 1.542, C10 1.516, H22 1.087, H23 1.086
C10: C9 1.516, O11 1.206, O12 1.335
O11: C10 1.206
O12: C10 1.335, H24 0.981

Double bonds: S2=O3, C7=O8, C10=O11

C5 [C@H]: H18, C6, C9 anticlockwise seen from C4

SMILES: C[S@](=O)C[C@H](CC=O)CC(=O)O

atom	x (Å)	y (Å)	z (Å)
C1	1.348	3.606	2.171
C2	1.344	2.279	2.244
C3	0.256	1.453	1.654
F4	-0.455	0.839	2.684
O5	0.810	0.486	0.852
C6	-0.162	-0.240	0.096
C7	0.598	-1.202	-0.756
C8	0.087	-2.036	-1.665
C9	-1.364	-2.105	-1.952
N10	-1.717	-3.004	-2.911
O11	-2.190	-1.422	-1.370
H12	2.142	4.192	2.608
H13	0.553	4.140	1.668
H14	2.131	1.728	2.743
H15	-0.477	2.057	1.109
H16	-0.755	0.446	-0.512
H17	-0.849	-0.762	0.761
H18	1.669	-1.199	-0.592
H19	0.750	-2.691	-2.215
H20	-1.034	-3.507	-3.441
H21	-2.683	-3.057	-3.176

Bonds of each atom but hydrogen, with their lengths:
C1: C2 1.329, H12 1.079, H13 1.082
C2: C1 1.329, C3 1.488, H14 1.083
C3: C2 1.488, F4 1.394, O5 1.373, H15 1.095
F4: C3 1.394
O5: C3 1.373, C6 1.429
C6: O5 1.429, C7 1.493, H16 1.092, H17 1.089
C7: C6 1.493, C8 1.335, H18 1.083
C8: C7 1.335, C9 1.481, H19 1.082
C9: C8 1.481, N10 1.361, O11 1.220
N10: C9 1.361, H20 1.000, H21 1.003
O11: C9 1.220

Double bonds: C1=C2, C7=C8, C9=O11

C3 [C@H]: H15, F4, O5 anticlockwise seen from C2
C7=C8 Z: C6 and C9 on the same side

SMILES: C=C[C@H](F)OC/C=C\C(N)=O

atom	x (Å)	y (Å)	z (Å)
C1	0.533	-0.489	2.830
S2	0.849	-1.053	1.162
O3	2.300	-0.873	0.908
C4	0.066	0.371	0.322
C5	-1.456	0.356	0.384
O6	-2.149	0.064	1.326
N7	-1.906	0.790	-0.841
C8	-0.910	1.007	-1.785
O9	-1.076	1.486	-2.870
C10	0.398	0.499	-1.174
C11	0.778	-0.815	-1.846
F12	-0.262	-1.690	-1.730
F13	0.986	-0.609	-3.162
H14	0.955	-1.241	3.491
H15	1.039	0.465	2.971
H16	-0.542	-0.403	2.971
H17	0.419	1.254	0.856
H18	-2.882	0.945	-1.038
H19	1.200	1.206	-1.365
H20	1.665	-1.270	-1.412

Bonds of each atom but hydrogen, with their lengths:
C1: S2 1.789, H14 1.087, H15 1.089, H16 1.088
S2: C1 1.789, O3 1.484, C4 1.829
O3: S2 1.484
C4: S2 1.829, C5 1.523, C10 1.538, H17 1.091
C5: C4 1.523, O6 1.205, N7 1.375
O6: C5 1.205
N7: C5 1.375, C8 1.389, H18 1.008
C8: N7 1.389, O9 1.198, C10 1.530
O9: C8 1.198
C10: C4 1.538, C8 1.530, C11 1.524, H19 1.086
C11: C10 1.524, F12 1.364, F13 1.348, H20 1.087
F12: C11 1.364
F13: C11 1.348

Double bonds: S2=O3, C5=O6, C8=O9

SMILES: C[S@](=O)[C@@H]1C(=O)NC(=O)[C@@H]1C(F)F

atom	x (Å)	y (Å)	z (Å)
C1	3.611	0.341	-0.691
C2	2.601	-0.330	0.206
O3	1.832	-1.170	-0.217
C4	2.656	0.075	1.637
C5	1.664	0.040	2.541
C6	0.243	-0.276	2.343
C7	-0.440	-0.954	3.354
C8	-1.786	-1.265	3.201
C9	-2.466	-0.895	2.049
C10	-1.789	-0.195	1.055
O11	-2.536	0.206	-0.024
C12	-1.931	0.330	-1.257
C13	-2.403	1.350	-2.074
C14	-1.881	1.496	-3.354
C15	-0.890	0.635	-3.810
C16	-0.429	-0.383	-2.981
C17	-0.952	-0.549	-1.703
C18	-0.448	0.127	1.200
H19	3.483	-0.005	-1.712
H20	4.620	0.114	-0.346
H21	3.487	1.422	-0.644
H22	3.629	0.413	1.975
H23	1.932	0.290	3.562
H24	0.087	-1.250	4.251
H25	-2.309	-1.800	3.980
H26	-3.512	-1.122	1.909
H27	-3.170	2.012	-1.697
H28	-2.247	2.289	-3.991
H29	-0.478	0.754	-4.802
H30	0.342	-1.058	-3.322
H31	-0.581	-1.333	-1.061
H32	0.058	0.688	0.428

Bonds of each atom but hydrogen, with their lengths:
C1: C2 1.508, H19 1.086, H20 1.090, H21 1.089
C2: C1 1.508, O3 1.215, C4 1.488
O3: C2 1.215
C4: C2 1.488, C5 1.343, H22 1.084
C5: C4 1.343, C6 1.469, H23 1.085
C6: C5 1.469, C7 1.396, C18 1.395
C7: C6 1.396, C8 1.390, H24 1.082
C8: C7 1.390, C9 1.388, H25 1.080
C9: C8 1.388, C10 1.392, H26 1.079
C10: C9 1.392, O11 1.372, C18 1.387
O11: C10 1.372, C12 1.379
C12: O11 1.379, C13 1.389, C17 1.389
C13: C12 1.389, C14 1.390, H27 1.081
C14: C13 1.390, C15 1.390, H28 1.081
C15: C14 1.390, C16 1.391, H29 1.081
C16: C15 1.391, C17 1.391, H30 1.080
C17: C12 1.389, C16 1.391, H31 1.079
C18: C6 1.395, C10 1.387, H32 1.080

Double bonds: C2=O3, C4=C5
Aromatic bonds: C6:C7, C6:C18, C7:C8, C8:C9, C9:C10, C10:C18, C12:C13, C12:C17, C13:C14, C14:C15, C15:C16, C16:C17

C4=C5 Z: C2 and C6 on the same side

SMILES: CC(=O)/C=C\c1cccc(Oc2ccccc2)c1

atom	x (Å)	y (Å)	z (Å)
C1	0.497	2.502	2.155
C2	0.532	1.179	1.951
O3	0.904	0.279	2.909
C4	0.175	0.565	0.681
C5	0.209	-0.753	0.465
C6	-0.155	-1.395	-0.830
O7	-0.537	-0.430	-1.776
C8	-0.882	-1.024	-3.005
H9	0.768	2.941	3.106
H10	0.194	3.157	1.356
H11	1.112	0.762	3.712
H12	-0.132	1.235	-0.110
H13	0.516	-1.420	1.259
H14	0.699	-1.976	-1.206
H15	-0.974	-2.110	-0.668
H16	-1.732	-1.704	-2.890
H17	-1.154	-0.223	-3.686
H18	-0.040	-1.584	-3.423

Bonds of each atom but hydrogen, with their lengths:
C1: C2 1.339, H9 1.082, H10 1.077
C2: C1 1.339, O3 1.366, C4 1.455
O3: C2 1.366, H11 0.960
C4: C2 1.455, C5 1.336, H12 1.081
C5: C4 1.336, C6 1.491, H13 1.081
C6: C5 1.491, O7 1.404, H14 1.099, H15 1.099
O7: C6 1.404, C8 1.408
C8: O7 1.408, H16 1.095, H17 1.086, H18 1.094

Double bonds: C1=C2, C4=C5

C4=C5 E: C2 and C6 on opposite sides

SMILES: C=C(O)/C=C/COC